Calculated conformers (isolated molecules, atoms numbered as in the SMILES, hydrogens last, ±0.4 kJ/mol)

C#CC[C@H]1CC[C@H](CO)C1:

conformer: shape | relative energy (kJ/mol)
1: C2-C3-C4-C5 180°; C6-C7-C8-O9 -61°; C7-C8-O9-H22 -67° | 0.00
2: C2-C3-C4-C5 -62°; C6-C7-C8-O9 64°; C7-C8-O9-H22 -61° | 0.04
3: C2-C3-C4-C5 -63°; C6-C7-C8-O9 177°; C7-C8-O9-H22 59° | 0.52
4: C2-C3-C4-C5 -61°; C6-C7-C8-O9 -59°; C7-C8-O9-H22 -178° | 0.85
5: C2-C3-C4-C5 179°; C6-C7-C8-O9 61°; C7-C8-O9-H22 179° | 1.00

C#CC[C@H]1CC[C@@H](CO)C1:

1: C2-C3-C4-C5 -60°; C6-C7-C8-O9 -178°; C7-C8-O9-H22 -64° | 0.00
2: C2-C3-C4-C5 -59°; C6-C7-C8-O9 -179°; C7-C8-O9-H22 -180° | 0.36
3: C2-C3-C4-C5 62°; C6-C7-C8-O9 -179°; C7-C8-O9-H22 179° | 0.61
4: C2-C3-C4-C5 179°; C6-C7-C8-O9 -62°; C7-C8-O9-H22 180° | 1.13
5: C2-C3-C4-C5 178°; C6-C7-C8-O9 -178°; C7-C8-O9-H22 180° | 1.29

O=C(/C=C\[C@H](O)C(F)F)C1CCC1:

1: O1-C2-C3-C4 17°; C3-C4-C5-O6 -68°; C4-C5-O6-H17 70°; C4-C5-C7-F8 54°; O1-C2-C10-C11 -3°; hydrogen bond O6-H···O1 1.91 Å | 0.00
2: O1-C2-C3-C4 15°; C3-C4-C5-O6 -67°; C4-C5-O6-H17 70°; C4-C5-C7-F8 55°; O1-C2-C10-C11 0°; hydrogen bond O6-H···O1 1.90 Å | 0.94
3: O1-C2-C3-C4 16°; C3-C4-C5-O6 -67°; C4-C5-O6-H17 72°; C4-C5-C7-F8 -52°; O1-C2-C10-C11 3°; hydrogen bond O6-H···O1 1.91 Å | 2.76
4: O1-C2-C3-C4 -15°; C3-C4-C5-O6 -157°; C4-C5-O6-H17 -173°; C4-C5-C7-F8 172°; O1-C2-C10-C11 6° | 3.43
5: O1-C2-C3-C4 -17°; C3-C4-C5-O6 -156°; C4-C5-O6-H17 -173°; C4-C5-C7-F8 172°; O1-C2-C10-C11 -98° | 4.29

O=C(O)CC=C=CCCCO:

1: O1-C2-O3-H12 -1°; O1-C2-C4-C5 -12°; C2-C4-C5-C6 -128°; C6-C7-C8-C9 113°; C7-C8-C9-C10 -64° | 0.00
2: O1-C2-O3-H12 -1°; O1-C2-C4-C5 -8°; C2-C4-C5-C6 110°; C6-C7-C8-C9 12°; C7-C8-C9-C10 70° | 0.04
3: O1-C2-O3-H12 0°; O1-C2-C4-C5 -9°; C2-C4-C5-C6 -129°; C6-C7-C8-C9 -118°; C7-C8-C9-C10 -177° | 0.27
4: O1-C2-O3-H12 -1°; O1-C2-C4-C5 122°; C2-C4-C5-C6 -117°; C6-C7-C8-C9 -122°; C7-C8-C9-C10 65° | 3.67
5: O1-C2-O3-H12 0°; O1-C2-C4-C5 -16°; C2-C4-C5-C6 -131°; C6-C7-C8-C9 120°; C7-C8-C9-C10 78° | 4.98

C=CCc1cccc(Cc2ccccc2)c1:

1: C1-C2-C3-C4 -2°; C2-C3-C4-C5 -90°; C7-C8-C9-C10 112°; C8-C9-C10-C11 -59° | 0.00
2: C1-C2-C3-C4 -1°; C2-C3-C4-C5 -90°; C7-C8-C9-C10 -124°; C8-C9-C10-C11 -130° | 0.28
3: C1-C2-C3-C4 0°; C2-C3-C4-C5 -89°; C7-C8-C9-C10 -61°; C8-C9-C10-C11 118° | 0.69
4: C1-C2-C3-C4 -120°; C2-C3-C4-C5 73°; C7-C8-C9-C10 -122°; C8-C9-C10-C11 -119° | 0.72
5: C1-C2-C3-C4 -120°; C2-C3-C4-C5 -104°; C7-C8-C9-C10 -128°; C8-C9-C10-C11 -120° | 0.94